Computed bond lengths and angles (isolated molecules, atoms numbered as in the SMILES, hydrogens last):

CN(C)CC[P@@](C)c1cn[nH]c1:

bond     length (Å)
C1-N2    1.452
N2-C3    1.451
N2-C4    1.455
C4-C5    1.522
C5-P6    1.852
P6-C7    1.841
P6-C8    1.808
C8:C9    1.418
C9:N10   1.328
N10:N11  1.346
N11:C12  1.349
C12:C8   1.380

angle        value (degrees)
C1-N2-C3     109.9
C1-N2-C4     111.6
C3-N2-C4     109.9
N2-C4-C5     113.3
C4-C5-P6     112.5
C5-P6-C7     97.9
C5-P6-C8     101.6
C7-P6-C8     99.1
P6-C8-C9     131.3
P6-C8-C12    125.2
C9-C8-C12    103.5
C8-C9-N10    112.5
C9-N10-N11   103.9
N10-N11-C12  113.1

CN(C)CCc1cc[nH]n1:

bond    length (Å)
C1-N2   1.452
N2-C3   1.452
N2-C4   1.455
C4-C5   1.525
C5-C6   1.492
C6:C7   1.414
C7:C8   1.375
C8:N9   1.350
N9:N10  1.346
N10:C6  1.330

angle      value (degrees)
C1-N2-C3   109.5
C1-N2-C4   111.6
C3-N2-C4   109.6
N2-C4-C5   113.1
C4-C5-C6   111.2
C5-C6-C7   128.4
C5-C6-N10  120.5
C7-C6-N10  111.1
C6-C7-C8   104.9
C7-C8-N9   106.3
C8-N9-N10  113.0
N9-N10-C6  104.7

CN(C)CN(C)[C@@](N)(O)[C@@H]1COCC[C@@H]1C(=O)c1nnon1:

bond     length (Å)
C1-N2    1.460
N2-C3    1.458
N2-C4    1.477
C4-N5    1.441
N5-C6    1.455
N5-C7    1.471
C7-N8    1.437
C7-O9    1.424
C7-C10   1.543
C10-C11  1.527
C11-O12  1.418
O12-C13  1.420
C13-C14  1.517
C14-C15  1.526
C15-C16  1.513
C16=O17  1.208
C16-C18  1.500
C18:N19  1.383
N19:N20  1.254
N20:O21  1.394
O21:N22  1.352
C15-C10  1.545
N22:C18  1.301

angle       value (degrees)
C1-N2-C3    109.5
C1-N2-C4    109.8
C3-N2-C4    112.2
N2-C4-N5    115.9
C4-N5-C6    116.0
C4-N5-C7    115.2
C6-N5-C7    118.5
N5-C7-N8    109.1
N5-C7-O9    111.0
N5-C7-C10   108.3
N8-C7-O9    112.1
N8-C7-C10   110.4
O9-C7-C10   105.9
C7-C10-C11  112.9